## Molecules in contact, computed (gas phase, best geometry found, against the relaxed molecules far apart, from a machine-learned potential, ±0.1 kcal/mol)

pair: binding energy (kcal/mol)
PCC1CC1 with Cl: 4.3
C=C[C@@H]1C[C@@H]1Br with c1ccsc1: 5.7
[SiH3]C[SiH2]S with O: 4.5